Distorted molecules: computed positions (Å), displacements from the relaxed shape (Å), forces (meV/Å, ±9) and work on the way back, half of force times distance (meV); atoms in the order of the SMILES, hydrogens last

**Cc1ccc(C(=O)/C=C/[C@@H](O)[C@H]2CO2)cc1**

atom x y z dx dy dz Fx Fy Fz work
C1 -5.215 1.054 -1.594 0.000 0.000 0.000 5 -25 13 0
C2 -3.859 0.471 -1.314 0.000 0.000 0.000 -32 11 5 0
C3 -3.529 -0.813 -1.752 0.000 0.000 0.000 14 -8 -4 0
C4 -2.272 -1.345 -1.515 0.000 0.000 0.000 3 -32 4 0
C5 -1.302 -0.598 -0.843 0.000 0.000 0.000 -8 9 -13 0
C6 0.029 -1.224 -0.601 0.000 0.000 0.000 10 20 11 0
O7 0.183 -2.424 -0.742 0.000 0.000 0.000 0 -34 -9 0
C8 1.162 -0.348 -0.195 0.000 0.000 0.000 -21 15 4 0
C9 2.315 -0.886 0.203 0.000 0.000 0.000 -11 60 -56 0
C10 3.520 -0.095 0.618 0.000 0.000 0.000 -584 921 877 0
O11 3.260 1.322 0.677 -0.054 0.027 0.099 4621 -2748 -8389 577
C12 3.968 -0.525 2.003 0.000 0.000 0.000 -6 -118 11 0
C13 4.766 0.360 2.842 0.000 0.000 0.000 -18 -8 17 0
O14 3.350 0.209 3.061 0.000 0.000 0.000 76 -103 39 0
C15 -1.627 0.685 -0.402 0.000 0.000 0.000 17 10 11 0
C16 -2.894 1.207 -0.629 0.000 0.000 0.000 7 -15 -17 0
H17 -5.951 0.269 -1.759 0.000 0.000 0.000 3 11 -1 0
H18 -5.187 1.678 -2.487 0.000 0.000 0.000 -3 7 -12 0
H19 -5.554 1.675 -0.767 0.000 0.000 0.000 4 8 3 0
H20 -4.270 -1.401 -2.279 0.000 0.000 0.000 1 0 1 0
H21 -2.019 -2.345 -1.841 0.000 0.000 0.000 1 19 4 0
H22 1.059 0.725 -0.248 0.000 0.000 0.000 5 -13 12 0
H23 2.400 -1.968 0.228 0.000 0.000 0.000 22 9 -12 0
H24 4.331 -0.315 -0.083 0.000 0.000 0.000 -41 453 -32 0
H25 2.860 1.517 1.399 0.000 0.000 0.000 -4071 1557 7503 0
H26 4.021 -1.595 2.171 0.000 0.000 0.000 12 -6 20 0
H27 5.059 1.325 2.454 0.000 0.000 0.000 -2 -1 -1 0
H28 5.385 -0.065 3.621 0.000 0.000 0.000 6 -6 7 0
H29 -0.904 1.278 0.139 0.000 0.000 0.000 -9 0 0 0
H30 -3.137 2.198 -0.268 0.000 0.000 0.000 -2 7 5 0

Sum of the work: 577 meV. Energy above the relaxed shape: 511 meV

**CN(/C=C/C(C)(C)C)C[SiH3]**

atom x y z dx dy dz Fx Fy Fz work
C1 -2.403 -0.377 2.105 0.028 0.029 -0.016 -4547 -139 24 66
N2 -1.511 -0.882 1.179 -0.045 -0.004 0.035 3612 1238 -989 101
C3 -0.411 0.026 0.931 0.030 -0.001 0.056 -152 -490 -2826 81
C4 0.188 0.350 -0.273 0.047 0.084 0.035 -4980 -5216 620 325
C5 1.324 1.085 -0.578 -0.010 -0.074 -0.044 2768 4312 3305 246
C6 1.759 1.915 0.756 -0.011 0.022 0.026 -22 421 -874 7
C7 2.512 0.313 -1.028 0.015 0.015 0.011 1654 -884 1491 -14
C8 0.983 2.094 -1.577 0.004 -0.094 0.034 -2613 3914 -3028 241
C9 -2.058 -1.526 0.054 0.001 0.031 0.055 -849 540 -3004 75
Si10 -1.053 -2.958 -0.522 -0.018 0.090 0.014 1174 -2180 -999 116
H11 -3.122 0.393 1.642 -0.013 0.042 -0.062 877 -705 696 42
H12 -3.059 -1.199 2.503 -0.034 0.044 0.022 418 552 -565 1
H13 -1.984 0.001 2.978 -0.080 -0.030 0.012 1225 981 1196 57
H14 -0.061 0.542 1.762 0.035 0.003 -0.003 279 518 1683 -3
H15 -0.215 -0.234 -1.167 -0.002 0.013 0.029 382 791 1011 -19
H16 2.032 1.213 1.542 -0.040 0.017 0.031 276 54 -22 5
H17 2.601 2.594 0.508 -0.021 0.059 0.002 -205 -702 139 18
H18 0.998 2.610 1.183 0.030 0.088 0.064 67 -758 -617 52
H19 2.193 -0.269 -1.846 -0.023 -0.032 0.102 112 -573 -1500 69
H20 2.788 -0.459 -0.255 0.005 -0.020 0.034 -98 863 -536 18
H21 3.416 0.958 -1.234 0.049 0.040 0.031 -1146 -725 12 42
H22 0.134 2.898 -1.297 -0.035 0.062 -0.024 1536 -2089 1 92
H23 0.583 1.705 -2.576 -0.074 0.012 -0.048 638 21 1288 54
H24 1.784 2.801 -1.851 -0.060 -0.009 -0.003 223 -636 182 4
H25 -2.294 -0.860 -0.924 -0.028 0.004 -0.096 281 -837 2188 111
H26 -2.986 -2.028 0.313 0.039 -0.070 0.002 -340 252 173 15
H27 -1.624 -3.614 -1.855 -0.005 -0.008 -0.080 380 822 1324 57
H28 0.434 -2.719 -0.797 0.056 -0.007 -0.014 -912 51 178 27
H29 -1.102 -4.045 0.552 0.008 0.023 0.025 -38 606 -548 0

Sum of the work: 1885 meV. Energy above the relaxed shape: 1912 meV

**C=C[C@@H](F)C[C@@H](C=C)C(C)(C)C**

atom x y z dx dy dz Fx Fy Fz work
C1 1.261 -3.899 -0.671 0.019 -0.078 0.020 -3452 -2167 -727 -44
C2 0.900 -2.843 -0.012 0.083 -0.037 -0.070 -3341 3591 5225 388
C3 1.834 -1.500 0.555 0.166 0.148 0.087 -3477 -6993 -7027 1112
F4 3.039 -1.930 0.116 0.049 -0.048 0.017 1812 991 373 -24
C5 1.291 -0.454 -0.288 0.039 -0.123 -0.117 -181 5439 3085 519
C6 -0.177 0.111 0.030 0.001 0.007 -0.142 957 -6026 5820 434
C7 -0.262 0.051 1.685 0.094 -0.090 0.021 -6987 -4386 -1159 143
C8 -1.407 -0.720 2.337 -0.126 -0.173 0.005 12870 9764 -541 1657
C9 -0.574 1.359 -0.409 0.010 -0.085 0.098 -3202 7103 -8062 713
C10 0.092 2.639 -0.074 -0.165 0.018 -0.062 7961 -6933 4622 862
C11 -2.098 1.786 -0.459 -0.043 0.062 -0.260 7750 -3189 8791 1408
C12 -0.511 1.353 -2.109 -0.081 0.029 -0.085 2141 -5303 4688 363
H13 2.204 -3.919 -1.082 -0.058 -0.055 -0.037 1932 -753 -867 19
H14 0.388 -4.683 -0.883 -0.188 -0.056 0.074 2468 1580 183 269
H15 -0.248 -2.757 0.475 -0.045 0.025 0.055 3059 -390 -1498 115
H16 1.729 -1.436 1.538 0.069 0.123 -0.018 -23 492 4130 8
H17 1.348 -0.508 -1.312 -0.017 -0.061 -0.063 824 -811 -2157 -86
H18 2.002 0.344 0.135 0.038 -0.085 -0.024 -904 219 -1514 8
H19 -0.959 -0.682 -0.216 -0.090 -0.034 0.006 1049 980 -243 65
H20 0.361 0.637 2.226 0.021 -0.125 0.005 1897 1639 1698 78
H21 -1.522 -0.735 3.295 -0.162 -0.243 -0.114 -540 -1 5624 277
H22 -1.917 -1.180 1.783 0.072 0.000 -0.030 -7472 -6624 -7838 151
H23 1.418 2.588 -0.395 0.105 0.095 -0.147 -3507 -176 887 258
H24 -0.030 3.516 -0.381 0.049 -0.024 0.114 -2571 6781 -3603 350
H25 0.203 2.784 1.021 0.046 0.024 -0.043 -196 -255 -229 3
H26 -2.625 1.031 -0.348 0.061 0.135 0.181 -5708 -7074 -1468 784
H27 -2.190 1.842 0.687 0.030 -0.025 -0.181 -261 1276 -483 -24
H28 -2.324 2.628 -0.765 0.058 0.002 -0.045 -2137 7476 -3770 -30
H29 0.528 1.296 -2.256 -0.086 0.042 0.069 1482 -545 -847 104
H30 -0.793 2.178 -2.581 0.060 -0.027 -0.072 -2244 3196 -1711 49
H31 -0.977 0.345 -2.190 -0.021 -0.101 0.213 2 1098 -1382 203

Sum of the work: 10132 meV. Energy above the relaxed shape: 10742 meV

**OCC[C@H]1CC[C@H](S)CC1**

atom x y z dx dy dz Fx Fy Fz work
O1 0.013 -1.244 3.274 0.021 -0.193 -0.006 -2811 2485 3574 280
C2 0.965 -1.567 2.434 -0.042 -0.017 0.014 3161 -1395 -2405 71
C3 1.313 -0.435 1.455 -0.148 0.094 0.065 3535 -7755 -2705 714
C4 0.276 -0.095 0.572 -0.072 -0.127 0.060 290 6920 -2759 533
C5 0.690 1.096 -0.377 -0.203 -0.028 0.028 7770 -1725 886 752
C6 -0.189 1.765 -1.316 0.005 0.044 -0.022 -618 3315 2518 -44
C7 -0.767 0.718 -2.014 0.114 0.081 0.101 -3782 -4299 -6624 724
S8 -2.208 1.263 -3.255 -0.059 -0.050 -0.029 -266 630 3231 55
C9 -1.305 -0.455 -1.256 0.126 0.006 -0.042 -3154 565 -2732 140
C10 -0.387 -0.953 -0.320 -0.048 0.093 0.001 1543 -8165 1542 416
H11 0.336 -0.435 3.694 -0.016 -0.130 -0.069 -723 -195 401 -5
H12 1.890 -1.894 2.977 0.023 0.001 -0.024 -404 65 -616 -3
H13 0.517 -2.411 1.931 -0.055 0.011 -0.006 681 -480 -671 19
H14 2.031 0.157 1.810 0.076 -0.141 -0.102 1629 3736 1909 299
H15 2.171 -0.958 0.701 -0.055 0.037 -0.057 -1795 470 1497 -15
H16 -0.327 0.431 1.197 0.080 -0.049 0.030 -3305 1210 1780 135
H17 1.756 0.542 -0.957 0.077 -0.152 0.079 -2986 1367 866 185
H18 1.291 1.833 0.161 -0.070 -0.079 -0.028 -325 147 470 1
H19 -0.945 2.356 -0.478 0.002 0.143 0.191 1485 -1076 -3026 364
H20 0.339 2.348 -2.109 0.122 -0.134 -0.153 -395 554 1460 173
H21 -0.168 0.239 -2.872 -0.016 0.039 -0.068 171 1137 1439 28
H22 -2.978 1.683 -2.087 -0.029 -0.097 0.172 903 -530 -2044 163
H23 -2.080 -0.092 -0.743 0.141 -0.059 -0.154 -3149 2399 2828 511
H24 -2.091 -1.096 -1.825 -0.198 0.144 -0.004 2632 8 46 260
H25 0.340 -1.530 -0.931 -0.072 0.016 0.013 428 199 593 10
H26 -0.760 -1.757 0.401 0.017 0.051 0.077 -514 418 -1458 50

Sum of the work: 5816 meV. Energy above the relaxed shape: 6046 meV